## Tautomers, calculated (gas phase, 298.15 K, ±3 kJ/mol)

tautomer A: tautomer B; ΔH (A to B) (kJ/mol); ΔG (A to B) (kJ/mol)
O=C(CF)Nc1cccc(C(=O)O)c1: O=C(O)c1cccc(NC(O)=CF)c1; 116.0; 115.5
O=C(CF)Nc1cccc(C(=O)O)c1: O=C(O)c1cccc(N=C(O)CF)c1; 63.1; 61.5
O=C(CF)Nc1cccc(C2CC2)c1: OC(CF)=Nc1cccc(C2CC2)c1; 62.1; 60.4
O=C(CF)Nc1cccc(C2CC2)c1: OC(=CF)Nc1cccc(C2CC2)c1; 119.5; 117.8
O=C(CF)Nc1cccc(CO)c1: OCc1cccc(N=C(O)CF)c1; 65.2; 63.9
O=C(CF)Nc1cccc(CO)c1: OCc1cccc(NC(O)=CF)c1; 115.9; 115.7
O=C(CF)Nc1cccc(Cc2ccccc2)c1: OC(=CF)Nc1cccc(Cc2ccccc2)c1; 116.6; 116.2
O=C(CF)Nc1cccc(Cc2ccccc2)c1: OC(CF)=Nc1cccc(Cc2ccccc2)c1; 61.3; 61.5